# Computed bond lengths and angles (isolated molecules, atoms numbered as in the SMILES, hydrogens last)

## CS[C@H]1C=CCC[C@@H]1c1ccc(Cl)cc1

bond	length (Å)
C1-S2	1.804
S2-C3	1.824
C3-C4	1.504
C4=C5	1.335
C5-C6	1.500
C6-C7	1.523
C7-C8	1.531
C8-C9	1.505
C9:C10	1.396
C10:C11	1.389
C11:C12	1.389
C12-Cl13	1.732
C12:C14	1.387
C14:C15	1.391
C8-C3	1.537
C15:C9	1.393
C1-H16	1.086
C1-H17	1.088
C1-H18	1.088
C3-H19	1.095
C4-H20	1.083
C5-H21	1.083
C6-H22	1.094
C6-H23	1.091
C7-H24	1.091
C7-H25	1.093
C8-H26	1.094
C10-H27	1.082
C11-H28	1.080
C14-H29	1.080
C15-H30	1.082

angle	value (degrees)
C1-S2-C3	101.7
S2-C3-C4	107.7
S2-C3-C8	112.8
C4-C3-C8	111.3
C3-C4-C5	123.6
C4-C5-C6	123.5
C5-C6-C7	111.3
C6-C7-C8	110.4
C7-C8-C9	112.7
C7-C8-C3	109.5
C9-C8-C3	111.8
C8-C9-C10	121.0
C8-C9-C15	120.6
C10-C9-C15	118.3

## CS[C@H]1C=CCC[C@@H]1c1ccccc1

bond	length (Å)
C1-S2	1.801
S2-C3	1.821
C3-C4	1.502
C4=C5	1.335
C5-C6	1.500
C6-C7	1.522
C7-C8	1.532
C8-C9	1.506
C9:C10	1.396
C10:C11	1.390
C11:C12	1.391
C12:C13	1.389
C13:C14	1.391
C8-C3	1.535
C14:C9	1.393
C1-H15	1.088
C1-H16	1.087
C1-H17	1.088
C3-H18	1.095
C4-H19	1.083
C5-H20	1.083
C6-H21	1.091
C6-H22	1.095
C7-H23	1.093
C7-H24	1.091
C8-H25	1.094
C10-H26	1.083
C11-H27	1.081
C12-H28	1.081
C13-H29	1.081
C14-H30	1.083

angle	value (degrees)
C1-S2-C3	100.8
S2-C3-C4	110.8
S2-C3-C8	112.9
C4-C3-C8	112.4
C3-C4-C5	123.7
C4-C5-C6	123.1
C5-C6-C7	111.1
C6-C7-C8	110.7
C7-C8-C9	112.2
C7-C8-C3	109.6
C9-C8-C3	112.2
C8-C9-C10	120.9
C8-C9-C14	120.6
C10-C9-C14	118.4

## CS[C@H]1CCC=C[C@@H]1C

bond	length (Å)
C1-S2	1.800
S2-C3	1.815
C3-C4	1.524
C4-C5	1.524
C5-C6	1.500
C6=C7	1.334
C7-C8	1.507
C8-C9	1.527
C8-C3	1.531
C1-H10	1.087
C1-H11	1.088
C1-H12	1.088
C3-H13	1.096
C4-H14	1.090
C4-H15	1.092
C5-H16	1.091
C5-H17	1.095
C6-H18	1.083
C7-H19	1.085
C8-H20	1.098
C9-H21	1.090
C9-H22	1.091
C9-H23	1.088

angle	value (degrees)
C1-S2-C3	99.8
S2-C3-C4	111.9
S2-C3-C8	108.9
C4-C3-C8	110.9
C3-C4-C5	110.6
C4-C5-C6	110.8
C5-C6-C7	122.8
C6-C7-C8	124.9
C7-C8-C9	109.7
C7-C8-C3	110.6
C9-C8-C3	112.2